## Computed vibrations (isolated molecules, harmonic)

### C[Si](C)(C)n1cc(CCn2cnnc2Br)cn1, C10H16BrN5Si

Vibrational wavenumbers, cm⁻¹: 19, 27, 41, 46, 80, 96, 116, 137, 147, 178, 187, 191, 197, 212, 215, 226, 268, 271, 343, 350, 358, 415, 428, 498, 638, 655, 666, 670, 681, 685, 689, 696, 708, 717, 780, 780, 839, 841, 866, 875, 877, 882, 921, 947, 954, 994, 1026, 1029, 1039, 1124, 1134, 1185, 1212, 1225, 1244, 1256, 1292, 1294, 1300, 1339, 1366, 1388, 1403, 1415, 1420, 1437, 1454, 1461, 1462, 1464, 1468, 1471, 1482, 1488, 1494, 1544, 1609, 3026, 3027, 3034, 3055, 3074, 3103, 3109, 3112, 3116, 3118, 3122, 3127, 3131, 3230, 3240, 3263
Zero-point energy: 162.7 kcal/mol
Entropy at 298.15 K (vibrations below 60 cm^-1 counted as 60): 590.7 J/(mol K)
Rotational constants (GHz): 0.623, 0.201, 0.182

### C[Si](C)(C)n1ccc2c(COc3ncn[nH]3)cccc21, C14H18N4OSi

Vibrational wavenumbers, cm⁻¹: 13, 26, 43, 52, 57, 108, 118, 130, 141, 150, 188, 192, 198, 212, 216, 224, 255, 275, 308, 315, 357, 409, 481, 486, 503, 511, 573, 612, 621, 643, 660, 681, 682, 698, 704, 709, 711, 737, 751, 764, 778, 779, 811, 862, 870, 872, 879, 880, 898, 907, 961, 969, 973, 1001, 1004, 1052, 1074, 1090, 1108, 1156, 1184, 1196, 1222, 1243, 1274, 1295, 1295, 1296, 1302, 1309, 1322, 1331, 1378, 1393, 1409, 1455, 1456, 1459, 1461, 1467, 1470, 1472, 1479, 1497, 1520, 1550, 1554, 1622, 1630, 1651, 3031, 3032, 3032, 3083, 3112, 3113, 3115, 3122, 3123, 3124, 3143, 3184, 3194, 3206, 3244, 3263, 3274, 3691
Zero-point energy: 191.1 kcal/mol
Entropy at 298.15 K (vibrations below 60 cm^-1 counted as 60): 608.3 J/(mol K)
Rotational constants (GHz): 0.691, 0.154, 0.149

### C[Si](C)(C)n1ccnc1, C6H12N2Si

Vibrational wavenumbers, cm⁻¹: 23, 83, 134, 149, 167, 182, 192, 196, 211, 271, 305, 442, 638, 646, 670, 680, 706, 707, 743, 777, 780, 841, 866, 873, 874, 879, 918, 1025, 1094, 1134, 1201, 1259, 1296, 1297, 1301, 1305, 1376, 1456, 1458, 1460, 1468, 1470, 1477, 1513, 1540, 3031, 3032, 3034, 3113, 3114, 3116, 3120, 3121, 3123, 3251, 3254, 3272
Zero-point energy: 108.2 kcal/mol
Entropy at 298.15 K (vibrations below 60 cm^-1 counted as 60): 431.9 J/(mol K)
Rotational constants (GHz): 2.394, 0.969, 0.880

### C[Si](C)(C)n1ccnc1O, C6H12N2OSi

Vibrational wavenumbers, cm⁻¹: 42, 82, 132, 149, 165, 182, 190, 196, 210, 254, 255, 320, 408, 410, 507, 630, 646, 684, 700, 706, 712, 734, 747, 781, 782, 861, 869, 875, 877, 936, 1075, 1120, 1202, 1204, 1236, 1293, 1294, 1299, 1350, 1454, 1462, 1463, 1465, 1470, 1480, 1529, 1556, 1603, 3032, 3032, 3033, 3113, 3115, 3116, 3122, 3126, 3128, 3261, 3287, 3818
Zero-point energy: 111.2 kcal/mol
Entropy at 298.15 K (vibrations below 60 cm^-1 counted as 60): 449.9 J/(mol K)
Rotational constants (GHz): 1.769, 0.935, 0.758